# Calculated molecules in contact (gas phase, best geometry found, against the relaxed molecules far apart, from a machine-learned potential, ±0.1 kcal/mol)

pair                                                     energy gained on contact (kcal/mol)  closest contact
guanidinium, NC(N)=[NH2+] with acetonitrile, CC#N        21.4                                 H···N 2.09 Å
NC(=O)NCCl with acetamide, CC(N)=O                       14.2                                 H···O 1.98 Å
NCC=S with formaldehyde, C=O                             3.0                                  H···O 2.21 Å
NC(=S)CCF with formamide, NC=O                           10.8                                 H···O 1.96 Å
CC(=O)CO with furan, c1ccoc1                             2.1                                  H···C 2.45 Å
fluorobenzene, Fc1ccccc1 with chlorobenzene, Clc1ccccc1  4.3                                  H···C 3.31 Å
methyl formate, COC=O with carbon disulfide, S=C=S       2.2                                  H···C 2.97 Å
C#CC/C=C/Cl with acetone, CC(C)=O                        5.6                                  H···O 2.42 Å